**Calculated bonds broken and formed (isolated molecules, 298.15 K, bond dissociation enthalpies in kcal/mol, ±0.5 kcal/mol)**

COC(=O)NC(=O)O + OO -> O=C(O)NC(=O)O + COO; broken C-O in COC(=O)NC(=O)O 104.0, O-O in OO 50.1; formed C-O in O=C(O)NC(=O)O 112.7, O-O in COO 44.1; ΔH 154.1 - 156.8 = -2.7 kcal/mol

C#Cc1nccc(Cc2ccccc2)n1 + OO -> OCc1ccccc1 + C#Cc1nccc(O)n1; broken C-C in C#Cc1nccc(Cc2ccccc2)n1 88.1, O-O in OO 50.1; formed C-O in OCc1ccccc1 81.3, C-O in C#Cc1nccc(O)n1 116.3; ΔH 138.2 - 197.6 = -59.4 kcal/mol

CC(=O)OC1CCCC1[N+](=O)[O-] + [H][H] -> CC=O + O=[N+]([O-])C1CCCC1O; broken C-O in CC(=O)OC1CCCC1[N+](=O)[O-] 100.4, H-H in [H][H] 104.1; formed C-H in CC=O 89.1, O-H in O=[N+]([O-])C1CCCC1O 106.7; ΔH 204.5 - 195.8 = 8.7 kcal/mol

CCCCON=O + C -> CC + CCCON=O; broken C-C in CCCCON=O 89.8, C-H in C 104.7; formed C-C in CC 90.0, C-H in CCCON=O 101.9; ΔH 194.5 - 191.9 = 2.6 kcal/mol

N#Cc1cnc(C(F)(F)F)cn1 + C -> Cc1cnc(C(F)(F)F)cn1 + C#N; broken C-C in N#Cc1cnc(C(F)(F)F)cn1 123.7, C-H in C 104.7; formed C-C in Cc1cnc(C(F)(F)F)cn1 101.5, C-H in C#N 126.3; ΔH 228.4 - 227.8 = 0.6 kcal/mol